Calculated conformers (gas phase, atoms numbered as in the SMILES, hydrogens last, ±0.1 kcal/mol):

O=C(O)[C@@H]1C[C@H](F)CCC1=O

| conformer | shape | energy above the lowest (kcal/mol) |
| --- | --- | --- |
| 1 | O1-C2-O3-H12 -2°; O1-C2-C4-C5 128° | 0.00 |
| 2 | O1-C2-O3-H12 178°; O1-C2-C4-C5 -51°; hydrogen bond O3-H···O11 1.71 Å | 0.34 |
| 3 | O1-C2-O3-H12 4°; O1-C2-C4-C5 25° | 0.43 |
| 4 | O1-C2-O3-H12 1°; O1-C2-C4-C5 -50° | 0.52 |
| 5 | O1-C2-O3-H12 -3°; O1-C2-C4-C5 -137° | 1.17 |

COC(=O)c1cc(F)c2c(n1)SCO2

| conformer | shape | energy above the lowest (kcal/mol) |
| --- | --- | --- |
| 1 | C1-O2-C3-O4 0°; O2-C3-C5-C6 179° | 0.00 |
| 2 | C1-O2-C3-O4 0°; O2-C3-C5-C6 -1° | 1.84 |
| 3 | C1-O2-C3-O4 -161°; O2-C3-C5-C6 -154° | 7.99 |

CNc1ccccc1C(=O)Oc1cc(N)c([N+](=O)[O-])o1

| conformer | shape | energy above the lowest (kcal/mol) |
| --- | --- | --- |
| 1 | C1-N2-C3-C4 -1°; C7-C8-C9-O10 -180°; C8-C9-O11-C12 -179°; C9-O11-C12-C13 0°; C13-C14-N15-H30 -169°; hydrogen bond N2-H···O10 1.90 Å; hydrogen bond N15-H···O19 2.15 Å | 0.00 |
| 2 | C1-N2-C3-C4 2°; C7-C8-C9-O10 -180°; C8-C9-O11-C12 -179°; C9-O11-C12-C13 -102°; C13-C14-N15-H30 169°; hydrogen bond N2-H···O10 1.91 Å; hydrogen bond N15-H···O18 2.14 Å | 0.92 |
| 3 | C1-N2-C3-C4 3°; C7-C8-C9-O10 2°; C8-C9-O11-C12 -180°; C9-O11-C12-C13 3°; C13-C14-N15-H30 -170°; hydrogen bond N15-H···O19 2.16 Å | 3.07 |

C/N=C(/Cc1ccc(OC)cc1)N(C)C

| conformer | shape | energy above the lowest (kcal/mol) |
| --- | --- | --- |
| 1 | N2-C3-C4-C5 -110°; C3-C4-C5-C6 -130°; C7-C8-O9-C10 1°; N2-C3-N13-C14 64° | 0.00 |
| 2 | N2-C3-C4-C5 -112°; C3-C4-C5-C6 47°; C7-C8-O9-C10 180°; N2-C3-N13-C14 63° | 0.01 |
| 3 | N2-C3-C4-C5 112°; C3-C4-C5-C6 133°; C7-C8-O9-C10 179°; N2-C3-N13-C14 160° | 0.02 |
| 4 | N2-C3-C4-C5 114°; C3-C4-C5-C6 137°; C7-C8-O9-C10 179°; N2-C3-N13-C14 160° | 0.05 |